Geometry, computed (isolated molecules, Å, at the energy minimum):

37
C13H13F5N4O2
O 0.0987 0.3915 4.7467
F 1.4043 0.7343 -3.0938
N -1.2347 1.3523 -1.4026
C -2.1462 -0.9110 -1.3740
C 0.7318 0.9469 -4.2408
N 1.6788 -0.5819 0.9250
C 1.4771 -1.0694 3.3387
H 0.8506 -1.9318 3.5700
H -2.3829 -0.8348 -0.3227
C 2.3839 1.0257 4.4642
C -1.2092 -0.0178 -3.3806
C 1.3910 -0.1206 4.5350
H -1.0206 2.5187 0.2754
C 1.0158 -0.4628 2.0579
C -0.1670 0.6208 0.6902
C -1.5366 -1.1620 -4.0806
F 3.6521 0.5337 4.4329
C -1.5225 0.1569 -2.0282
H -1.2881 -1.2272 -5.1292
F 1.0466 -0.0512 -5.0572
H -2.1762 1.2223 0.4641
C -1.2081 1.4745 0.0308
C -2.4616 -2.0739 -2.0656
C -2.1692 -2.2076 -3.4172
H -0.2790 0.5948 3.8770
H -2.4231 -3.1113 -3.9498
H -0.7047 2.0158 -1.9362
H 1.1424 0.1741 -0.9126
F 1.1656 2.0760 -4.7634
H 2.4996 -1.4195 3.2112
H -2.9439 -2.8825 -1.5354
O -0.5927 1.0665 -4.0345
N -0.1395 0.2644 1.9600
H 1.6599 -0.6834 5.4308
H 2.2888 1.6954 5.3169
F 2.2142 1.7615 3.3342
N 0.9050 0.1226 0.0633

Structure: O[C@@H](Cc1n[nH]c(CNc2ccccc2OC(F)(F)F)n1)C(F)F

37
C12H19N3O2S
C 2.0665 2.8978 -0.8773
C 0.6178 2.5398 -1.1657
H -3.2470 -0.1574 -0.0225
H -1.6152 -1.3557 2.2385
H 0.5611 1.7538 -1.9221
H -0.4363 -3.3467 1.6354
H -0.3909 -2.5608 -1.3186
H -2.7883 -2.7099 -0.2046
H -0.0660 4.3335 -1.0512
H -2.7380 1.8358 1.4251
C 3.8769 -0.1297 -0.9094
H 2.0983 3.5688 -0.0189
O -0.1005 3.6229 -1.6984
H 4.3221 -1.0196 -1.3186
C -1.1636 1.4204 -0.1284
H 4.3317 -0.3190 1.1585
C -1.1268 -0.1045 -0.4180
C -2.3212 -2.7784 0.7834
H 2.4652 3.4079 -1.7523
C -0.8996 -3.3210 0.6462
C -2.4125 -1.4244 1.4955
H -1.7778 1.9263 -0.8761
N 3.9189 0.1827 0.3946
H -2.9004 -3.5150 1.3425
H -1.2531 1.0188 1.9849
N 3.2814 1.3528 0.6187
C -2.3265 -0.2348 0.5619
H -0.9531 -4.3558 0.2955
C 0.0195 -2.5671 -0.3060
H -1.2997 -0.4118 -1.4499
H 0.9854 -3.0715 -0.3542
O 0.0530 2.1027 0.0443
S 0.4090 -0.8562 0.1439
C 2.8801 1.6864 -0.5953
N 3.2314 0.8027 -1.5753
H -3.3565 -1.3567 2.0414
C -1.9454 1.1434 1.1523

Structure: O[C@@H](Cc1nc[nH]n1)O[C@@H]1C[C@@H]2CCCCS[C@@H]21